Enthalpies of homolysis (calculated, isolated molecules, 298.15 K, ±0.5 kcal/mol)

C=C(C1CC1)P(C)C:

bond	radicals formed	enthalpy of homolysis (kcal/mol)
C-H	[CH]=C(C1CC1)P(C)C + [H] (hydrogen atom)	109.0
C-H	C=C(C1[CH]C1)P(C)C + [H] (hydrogen atom)	108.4
C-C	C=[C]P(C)C + [CH]1CC1	101.0
C-H	[CH2]P(C)C(=C)C1CC1 + [H] (hydrogen atom)	97.6
C-H	C=C([C]1CC1)P(C)C + [H] (hydrogen atom)	95.8
C-P	C=[C]C1CC1 + C[P]C	79.9
C-P	C=C([P]C)C1CC1 + [CH3] (methyl radical)	70.5

C=C(CC(=O)O)C1CC1:

bond	radicals formed	enthalpy of homolysis (kcal/mol)
C-H	[CH]=C(CC(=O)O)C1CC1 + [H] (hydrogen atom)	112.2
C-C	C=[C]CC(=O)O + [CH]1CC1	109.2
O-H	C=C(CC([O])=O)C1CC1 + [H] (hydrogen atom)	109.1
C-H	C=C(CC(=O)O)C1[CH]C1 + [H] (hydrogen atom)	109.0
C-O	C=C(C[C]=O)C1CC1 + [OH] (hydroxyl radical)	108.9
C-H	C=C(CC(=O)O)[C]1CC1 + [H] (hydrogen atom)	95.8
C-C	C=[C]C1CC1 + [CH2]C(=O)O	93.3
C-H	C=C([CH]C(=O)O)C1CC1 + [H] (hydrogen atom)	84.4
C-C	[CH2]C(=C)C1CC1 + O=[C]O	79.7